**Reaction energies (computed, isolated molecules, 298.15 K, from a machine-learned potential, ±3 kJ/mol)**

reaction	heat of reaction (kJ/mol)
CCC12CCCCC1NCNC2 + ClCl (chlorine) = CCC12CCCCC1NCNC2Cl + Cl (hydrogen chloride)	-149.6
C=COC(C)=O (vinyl acetate) + C=CC=C (1,3-butadiene) = CC(=O)OC1CC=CCC1	-174.6
COc1cc(S)nc(S)n1 + ClCl (chlorine) = COc1nc(S)nc(S)c1Cl + Cl (hydrogen chloride)	-109.1